One bond to hydrogen stretched or pressed, computed positions (Å) and forces (eV/Å, ±0.009). Atoms in the order of the SMILES, hydrogens last

molecule                      bond    relaxed length (Å)  length (Å)  force on H, away from its neighbour (eV/Å)  energy above the relaxed shape (eV)
NC[C@H](Cc1ccc(F)cc1)c1cccs1  N1–H17  1.02                1.32        -5.26                                       1.09

NC[C@H](Cc1ccc(F)cc1)c1cccs1

atom  x (Å)  y (Å)  z (Å)  Fx (eV/Å)  Fy (eV/Å)  Fz (eV/Å)
N1    -1.80  -1.64  -2.83  3.49       -2.88      0.74
C2    -1.43  -0.27  -2.52  0.44       -0.20      -0.03
C3    -0.91  -0.16  -1.09  0.02       0.01       0.01
C4    -0.66  1.31   -0.71  -0.03      0.00       -0.02
C5    -0.28  1.46   0.74   -0.02      -0.01      0.02
C6    1.06   1.53   1.13   0.01       0.01       0.00
C7    1.41   1.62   2.47   0.04       0.00       0.00
C8    0.41   1.65   3.42   -0.01      0.00       -0.02
F9    0.74   1.74   4.72   0.00       0.00       0.01
C10   -0.93  1.58   3.07   0.00       0.00       0.00
C11   -1.26  1.49   1.73   0.01       0.00       0.01
C12   0.32   -1.00  -0.88  0.00       0.01       0.01
C13   0.52   -1.98  0.04   -0.01      -0.01      0.03
C14   1.83   -2.54  -0.01  -0.03      -0.01      0.01
C15   2.60   -1.98  -0.98  0.02       -0.01      0.00
S16   1.74   -0.76  -1.83  -0.01      0.03       -0.02
H17   -0.74  -2.42  -2.74  -4.11      3.25       -0.55
H18   -2.14  -1.72  -3.77  0.30       -0.16      -0.16
H19   -0.67  0.15   -3.20  -0.02      0.03       0.02
H20   -2.32  0.36   -2.62  -0.10      -0.05      -0.03
H21   -1.68  -0.57  -0.43  0.00       -0.01      0.00
H22   0.12   1.71   -1.35  0.00       0.00       0.00
H23   -1.57  1.87   -0.91  0.01       -0.01      0.00
H24   1.84   1.50   0.37   0.00       0.00       0.01
H25   2.45   1.67   2.78   -0.02      0.00       -0.01
H26   -1.69  1.61   3.84   0.00       0.00       -0.01
H27   -2.31  1.45   1.44   0.01       0.00       0.00
H28   -0.24  -2.28  0.75   0.02       0.01       -0.02
H29   2.18   -3.33  0.64   0.00       0.01       0.00
H30   3.62   -2.21  -1.25  0.00       0.00       0.00